Conformers, computed (isolated molecules, atoms numbered as in the SMILES, hydrogens last, ±0.1 kcal/mol):

**COc1ccc([C@@H](O)[C@H](O)CC(=O)O)cc1**

| conformer | shape | relative energy (kcal/mol) |
| --- | --- | --- |
| 1 | C1-O2-C3-C4 1°; C5-C6-C7-O8 136°; C6-C7-O8-H23 165°; C6-C7-C9-O10 -175°; C7-C9-O10-H25 173°; hydrogen bond O8-H···O10 2.13 Å; hydrogen bond O10-H···O13 2.09 Å | 0.00 |
| 2 | C1-O2-C3-C4 179°; C5-C6-C7-O8 -25°; C6-C7-O8-H23 -55°; C6-C7-C9-O10 66°; C7-C9-O10-H25 177°; hydrogen bond O10-H···O13 2.08 Å | 1.76 |
| 3 | C1-O2-C3-C4 179°; C5-C6-C7-O8 -17°; C6-C7-O8-H23 82°; C6-C7-C9-O10 -70°; C7-C9-O10-H25 66°; hydrogen bond O8-H···O10 2.21 Å | 2.44 |
| 4 | C1-O2-C3-C4 0°; C5-C6-C7-O8 137°; C6-C7-O8-H23 -56°; C6-C7-C9-O10 179°; C7-C9-O10-H25 48°; hydrogen bond O10-H···O8 2.20 Å | 2.57 |
| 5 | C1-O2-C3-C4 1°; C5-C6-C7-O8 165°; C6-C7-O8-H23 -168°; C6-C7-C9-O10 71°; C7-C9-O10-H25 178°; hydrogen bond O10-H···O13 2.06 Å | 2.86 |

**COc1ccc([C@@H](O)[C@@H](O)CC(C)(C)C)cc1**

| conformer | shape | relative energy (kcal/mol) |
| --- | --- | --- |
| 1 | C1-O2-C3-C4 -1°; C5-C6-C7-O8 -19°; C6-C7-O8-H24 166°; C6-C7-C9-O10 177°; C7-C9-O10-H26 -69° | 0.00 |
| 2 | C1-O2-C3-C4 -180°; C5-C6-C7-O8 -42°; C6-C7-O8-H24 -52°; C6-C7-C9-O10 56°; C7-C9-O10-H26 -56° | 0.08 |
| 3 | C1-O2-C3-C4 1°; C5-C6-C7-O8 160°; C6-C7-O8-H24 -68°; C6-C7-C9-O10 172°; C7-C9-O10-H26 55° | 0.20 |
| 4 | C1-O2-C3-C4 0°; C5-C6-C7-O8 156°; C6-C7-O8-H24 -66°; C6-C7-C9-O10 171°; C7-C9-O10-H26 54° | 0.23 |
| 5 | C1-O2-C3-C4 1°; C5-C6-C7-O8 -161°; C6-C7-O8-H24 56°; C6-C7-C9-O10 175°; C7-C9-O10-H26 45°; hydrogen bond O10-H···O8 2.25 Å | 1.30 |

**COc1ccc([C@@H](O)[C@@H](O)CC2CCC2)cc1**

| conformer | shape | relative energy (kcal/mol) |
| --- | --- | --- |
| 1 | C1-O2-C3-C4 179°; C5-C6-C7-O8 117°; C6-C7-O8-H24 -37°; C6-C7-C9-O10 -72°; C7-C9-O10-H26 -49°; hydrogen bond O10-H···O8 2.16 Å | 0.00 |
| 2 | C1-O2-C3-C4 -1°; C5-C6-C7-O8 164°; C6-C7-O8-H24 170°; C6-C7-C9-O10 -179°; C7-C9-O10-H26 167°; hydrogen bond O8-H···O10 2.16 Å | 0.48 |
| 3 | C1-O2-C3-C4 1°; C5-C6-C7-O8 158°; C6-C7-O8-H24 -67°; C6-C7-C9-O10 173°; C7-C9-O10-H26 54° | 0.75 |
| 4 | C1-O2-C3-C4 0°; C5-C6-C7-O8 -34°; C6-C7-O8-H24 91°; C6-C7-C9-O10 -69°; C7-C9-O10-H26 69°; hydrogen bond O8-H···O10 2.17 Å | 0.85 |
| 5 | C1-O2-C3-C4 0°; C5-C6-C7-O8 -42°; C6-C7-O8-H24 -52°; C6-C7-C9-O10 60°; C7-C9-O10-H26 -59° | 1.05 |

**COc1ccc([C@@H](O)[C@@H](O)CSC)cc1**

| conformer | shape | relative energy (kcal/mol) |
| --- | --- | --- |
| 1 | C1-O2-C3-C4 -1°; C5-C6-C7-O8 -16°; C6-C7-O8-H22 170°; C6-C7-C9-O10 -179°; C7-C9-O10-H24 159°; hydrogen bond O8-H···O10 2.20 Å | 0.00 |
| 2 | C1-O2-C3-C4 0°; C5-C6-C7-O8 -15°; C6-C7-O8-H22 171°; C6-C7-C9-O10 -179°; C7-C9-O10-H24 162°; hydrogen bond O8-H···O10 2.18 Å | 1.68 |
| 3 | C1-O2-C3-C4 0°; C5-C6-C7-O8 135°; C6-C7-O8-H22 -44°; C6-C7-C9-O10 60°; C7-C9-O10-H24 165° | 2.41 |
| 4 | C1-O2-C3-C4 180°; C5-C6-C7-O8 141°; C6-C7-O8-H22 -45°; C6-C7-C9-O10 61°; C7-C9-O10-H24 164° | 2.51 |
| 5 | C1-O2-C3-C4 180°; C5-C6-C7-O8 132°; C6-C7-O8-H22 85°; C6-C7-C9-O10 -72°; C7-C9-O10-H24 169°; hydrogen bond O8-H···O10 2.15 Å | 2.59 |

**COc1ccc([C@@H](O)[C@H](O)CSC)cc1**

| conformer | shape | relative energy (kcal/mol) |
| --- | --- | --- |
| 1 | C1-O2-C3-C4 1°; C5-C6-C7-O8 138°; C6-C7-O8-H22 -61°; C6-C7-C9-O10 -178°; C7-C9-O10-H24 45°; hydrogen bond O10-H···O8 2.16 Å | 0.00 |
| 2 | C1-O2-C3-C4 179°; C5-C6-C7-O8 140°; C6-C7-O8-H22 -62°; C6-C7-C9-O10 -178°; C7-C9-O10-H24 46°; hydrogen bond O10-H···O8 2.16 Å | 0.16 |
| 3 | C1-O2-C3-C4 -1°; C5-C6-C7-O8 -44°; C6-C7-O8-H22 167°; C6-C7-C9-O10 -176°; C7-C9-O10-H24 -171°; hydrogen bond O8-H···O10 2.14 Å | 1.00 |
| 4 | C1-O2-C3-C4 1°; C5-C6-C7-O8 146°; C6-C7-O8-H22 83°; C6-C7-C9-O10 -73°; C7-C9-O10-H24 -158°; hydrogen bond O8-H···O10 2.13 Å | 1.18 |
| 5 | C1-O2-C3-C4 -1°; C5-C6-C7-O8 105°; C6-C7-O8-H22 80°; C6-C7-C9-O10 -76°; C7-C9-O10-H24 -154°; hydrogen bond O8-H···O10 2.18 Å | 1.37 |

**COc1ccc([C@@H](O)[C@@H](O)C[SiH3])cc1**

| conformer | shape | relative energy (kcal/mol) |
| --- | --- | --- |
| 1 | C1-O2-C3-C4 178°; C5-C6-C7-O8 134°; C6-C7-O8-H21 -43°; C6-C7-C9-O10 -68°; C7-C9-O10-H23 -52° | 0.00 |
| 2 | C1-O2-C3-C4 1°; C5-C6-C7-O8 132°; C6-C7-O8-H21 -43°; C6-C7-C9-O10 -68°; C7-C9-O10-H23 -53° | 0.00 |
| 3 | C1-O2-C3-C4 179°; C5-C6-C7-O8 140°; C6-C7-O8-H21 -51°; C6-C7-C9-O10 58°; C7-C9-O10-H23 -58° | 0.41 |
| 4 | C1-O2-C3-C4 179°; C5-C6-C7-O8 145°; C6-C7-O8-H21 88°; C6-C7-C9-O10 -67°; C7-C9-O10-H23 70°; hydrogen bond O8-H···O10 2.19 Å | 0.87 |
| 5 | C1-O2-C3-C4 0°; C5-C6-C7-O8 144°; C6-C7-O8-H21 88°; C6-C7-C9-O10 -68°; C7-C9-O10-H23 71°; hydrogen bond O8-H···O10 2.19 Å | 0.90 |